Bonds broken and formed (calculated, gas phase, 298.15 K, bond dissociation enthalpies in kJ/mol, ±2 kJ/mol):

COC(O)Cc1ccc(C#N)cc1 + hydrogen fluoride (F) -> COC(O)CF + benzonitrile (N#Cc1ccccc1): ΔH 68.1 kJ/mol
  broken: C-C in COC(O)Cc1ccc(C#N)cc1 441.8, F-H in hydrogen fluoride (F) 570.3
  formed: C-F in COC(O)CF 470.6, C-H in benzonitrile (N#Cc1ccccc1) 473.4